# Tautomeric equilibria (calculated, isolated molecules, 298.15 K, ±0.3 to 0.7 kcal/mol)

| tautomer A | tautomer B | ΔH (A to B) (kcal/mol) | ΔG (A to B) (kcal/mol) | B at equilibrium (%) |
| --- | --- | --- | --- | --- |
| C[Si](C)(C)CNC(O)=C(N)[SiH3] | C[Si](C)(C)CNC(=O)C(N)[SiH3] | -18.8 | -18.8 | >99 |
| C[Si](C)(C)CNC(O)C(=N)[SiH3] | C[Si](C)(C)CNC(=O)C(N)[SiH3] | -22.5 | -23.3 | >99 |
| C[Si](C)(C)CN=C(O)C(N)[SiH3] | C[Si](C)(C)CNC(=O)C(N)[SiH3] | -12.2 | -12.6 | >99 |
| COC(O)=CC(=S)C1CCC1 | COC(=O)CC(=S)C1CCC1 | -3.4 | -4.4 | >99 |
| COC(=O)C=C(S)C1CCC1 | COC(=O)CC(=S)C1CCC1 | 4.7 | 4.3 | <1 |
| COC(=O)CC(S)=C1CCC1 | COC(=O)CC(=S)C1CCC1 | 0.7 | 1.2 | 11 |
| COC(O)=CC(S)=C1CCC1 | COC(=O)CC(=S)C1CCC1 | -21.0 | -20.3 | >99 |
| [O-][N+](O)=CCCC=CO | O=CCCCC[N+](=O)[O-] | -17.4 | -18.4 | >99 |
| O=[N+]([O-])CCCC=CO | O=CCCCC[N+](=O)[O-] | -5.8 | -7.0 | >99 |
| O=CCCCC=[N+]([O-])O | O=CCCCC[N+](=O)[O-] | -11.6 | -11.4 | >99 |
| OC=CC=CCF | O=CCC=CCF | -3.6 | -4.0 | >99 |
| OC=C(Cc1ccc(Cl)cc1)c1ccco1 | O=CC(Cc1ccc(Cl)cc1)c1ccco1 | -1.4 | -2.3 | 98 |
| NC1C=C(O)N(S)CC1 | NC1CCN(S)C(=O)C1 | -17.9 | -18.3 | >99 |
| CC(=O)OC1C=C1O | CC(=O)OC1CC1=O | -7.7 | -8.5 | >99 |
| CC(=O)OC1=C(O)C1 | CC(=O)OC1CC1=O | -24.2 | -23.6 | >99 |
| C=C(O)OC1CC1=O | CC(=O)OC1CC1=O | -25.0 | -25.8 | >99 |
| C=C(O)OC1C=C1O | CC(=O)OC1CC1=O | -36.0 | -37.2 | >99 |